Distorted molecules: computed positions (Å) and forces (kJ/mol/Å, ±0.9); atoms in the order of the SMILES, hydrogens last

CN(C)/C(O)=C/C(=O)CCN

Energy above the relaxed shape: 53.4 kJ/mol

25
positions, forces
C -1.835 3.027 1.257 -292.2 -173.7 -71.0
N -0.702 2.121 1.228 -21.9 -4.6 -4.1
C 0.590 2.660 1.598 -2.1 5.3 -1.2
C -0.777 0.926 0.618 -4.6 0.4 -1.0
O -1.982 0.547 0.250 3.3 -9.4 -3.6
C 0.322 0.103 0.377 4.8 -0.6 0.4
C 0.118 -1.146 -0.251 -0.5 -1.1 -0.2
O -1.021 -1.553 -0.605 -0.8 -0.1 -0.7
C 1.317 -2.036 -0.491 2.9 -0.4 2.6
C 1.031 -3.174 -1.453 0.1 1.2 -0.3
N 0.706 -2.641 -2.775 -1.1 -0.1 -1.4
H -2.923 2.371 0.992 338.7 205.3 84.1
H -1.712 3.825 0.522 -13.1 -9.3 -4.9
H -1.915 3.472 2.247 -11.4 -7.7 1.0
H 0.427 3.543 2.210 0.1 0.3 0.3
H 1.153 1.937 2.183 0.2 -2.2 1.4
H 1.178 2.943 0.723 -0.4 -0.4 0.4
H -1.839 -0.378 -0.166 1.0 -1.5 -0.5
H 1.320 0.411 0.636 -2.2 -0.7 -0.8
H 1.626 -2.436 0.480 -0.3 0.6 -1.8
H 2.139 -1.426 -0.867 -1.0 -0.2 0.2
H 1.928 -3.785 -1.544 0.8 -0.7 0.5
H 0.239 -3.802 -1.035 -1.0 -1.3 0.7
H 0.648 -3.395 -3.446 0.5 0.5 0.2
H -0.214 -2.221 -2.731 0.2 0.1 -0.2

Bond to hydrogen, length, relaxed length, force on H away from its neighbour:
C1–H12 1.298 1.083 -404.9
C1–H13 1.092 1.092 -5.0
C1–H14 1.088 1.088 -1.4
C3–H15 1.087 1.087 0.4
C3–H16 1.087 1.087 2.3
C3–H17 1.092 1.092 -0.6
O5–H18 1.024 1.024 1.7
C6–H19 1.076 1.076 -2.4
C9–H20 1.095 1.095 -1.9
C9–H21 1.090 1.090 -0.9
C10–H22 1.089 1.089 1.0
C10–H23 1.094 1.094 1.7
N11–H24 1.011 1.011 -0.5
N11–H25 1.012 1.012 -0.1

C#CC/N=C\C=C/Cl

Energy above the relaxed shape: 286.1 kJ/mol

14
positions, forces
C 0.344 -2.340 1.451 -312.7 -471.4 277.1
C 0.846 -1.553 0.759 343.7 389.7 -118.3
C 1.695 -0.451 0.282 93.2 -216.4 -87.1
N 1.175 -0.063 -0.934 124.4 -35.4 -530.1
C 0.042 0.378 -1.289 188.1 -101.2 1031.1
C -0.788 0.838 -0.174 -467.9 432.2 -1171.6
C -1.878 1.677 -0.367 275.6 -308.2 295.3
Cl -2.430 2.117 -1.810 -124.1 118.2 -279.0
H -0.193 -3.187 1.875 47.8 84.9 -21.5
H 1.756 0.402 0.849 -24.3 171.5 233.8
H 2.801 -0.733 0.130 -164.8 -16.5 27.9
H -0.138 0.652 -2.164 -142.6 182.4 -739.3
H -0.666 0.623 0.684 211.1 -305.0 1063.9
H -2.471 1.816 0.510 -47.5 75.1 17.8

Bond to hydrogen, length, relaxed length, force on H away from its neighbour:
C1–H9 1.089 1.061 -98.0
C3–H10 1.026 1.094 270.3
C3–H11 1.151 1.088 -157.9
C5–H12 0.934 1.086 773.3
C6–H13 0.893 1.081 1124.6
C7–H14 1.068 1.078 50.8

CC(=O)[C@H]1CC[C@@H](C)CC1

Energy above the relaxed shape: 23.4 kJ/mol

26
positions, forces
C 1.644 1.851 -2.556 0.8 1.3 3.2
C 1.001 2.001 -1.200 -0.3 -4.4 -4.0
O 1.114 3.017 -0.551 0.8 4.0 2.3
C 0.242 0.794 -0.681 2.3 0.4 4.3
C 1.215 -0.099 0.101 0.6 -0.7 -1.9
C 0.548 -1.433 0.460 -55.0 0.1 -54.3
C -1.004 -1.301 0.624 261.0 40.4 502.8
C -1.476 -2.400 1.610 -19.7 16.7 -77.8
C -1.259 0.095 1.253 -28.0 -29.6 -68.9
C -0.937 1.182 0.220 -1.8 11.0 4.0
H 2.187 0.908 -2.621 0.3 -0.9 -0.1
H 2.311 2.684 -2.751 0.3 0.2 0.0
H 0.862 1.823 -3.315 -1.7 0.0 -1.9
H -0.109 0.224 -1.546 -0.4 -1.0 -2.0
H 1.505 0.441 1.004 -0.2 0.4 0.7
H 2.132 -0.275 -0.465 -0.2 1.1 0.2
H 1.017 -1.834 1.363 -25.7 2.1 2.7
H 0.724 -2.163 -0.332 15.9 -2.4 -4.1
H -1.475 -1.380 -0.264 -152.1 -27.0 -286.3
H -2.560 -2.351 1.719 -4.7 -8.5 6.2
H -1.219 -3.384 1.218 -3.5 -7.1 5.2
H -1.033 -2.309 2.603 8.1 20.2 -17.7
H -0.661 0.244 2.158 4.3 -26.8 -13.6
H -2.304 0.170 1.558 -0.7 6.8 2.4
H -1.813 1.368 -0.404 -0.8 1.1 -0.3
H -0.693 2.120 0.718 0.3 2.5 -1.3

Bond to hydrogen, length, relaxed length, force on H away from its neighbour:
C1–H11 1.090 1.090 0.9
C1–H12 1.085 1.085 0.3
C1–H13 1.090 1.090 2.5
C4–H14 1.094 1.094 2.2
C5–H15 1.091 1.091 0.7
C5–H16 1.092 1.092 -0.4
C6–H17 1.094 1.094 -9.6
C6–H18 1.091 1.091 7.1
C7–H19 1.008 1.096 325.3
C8–H20 1.091 1.091 4.9
C8–H21 1.090 1.090 3.7
C8–H22 1.091 1.091 -11.1
C9–H23 1.095 1.095 -12.5
C9–H24 1.091 1.091 1.8
C10–H25 1.091 1.091 1.0
C10–H26 1.090 1.090 1.6